**Calculated geometry (gas phase, Å, at the energy minimum)**

33
C9H12F5NO5S
C -0.3282 2.7840 1.1528
N -0.2870 -1.4480 -1.5511
H -0.6346 0.8919 -2.7056
H 2.7895 2.8649 0.2577
C -0.3814 0.4569 0.1137
F -0.3359 2.3946 2.4483
O -1.0346 -3.5159 -1.0368
O -1.7419 0.7736 -0.2028
H 1.3034 -0.4409 -0.7771
F -2.5190 -1.1855 0.5256
H 1.1077 -4.6662 0.0500
H -0.3206 -0.1537 1.0125
F 0.3141 3.9812 1.0975
H -1.8853 -2.1729 -2.1711
C -0.2527 -2.6091 -0.8378
H -1.3499 2.9259 0.8135
C 0.3224 0.8408 -2.1966
O -1.4685 -1.3020 -2.2990
C 0.4198 1.7470 0.3168
C 2.6194 2.2664 1.1525
H 2.3642 2.9142 1.9883
H 1.1112 0.6328 -2.9137
F -2.6377 0.5210 1.8154
C 0.8833 -3.8664 0.7500
H -0.0330 -4.0985 1.2847
O 0.7468 -2.6208 0.0503
C -2.6702 0.1423 0.5332
F -3.8553 0.4374 0.0404
O 1.5978 1.3000 0.9230
H 1.7054 -3.7162 1.4392
S 0.6484 2.4306 -1.3705
C 0.2891 -0.2069 -1.0903
H 3.5132 1.6977 1.3869

Structure: COC(=O)N(O)[C@H]1CS[C@@](OC)(C(F)F)[C@H]1OC(F)(F)F

34
C15H17NO
C -0.1509 3.7599 2.1620
H -1.9606 -3.7666 1.7821
C -1.2064 1.6089 2.1094
C 0.6607 2.0583 0.6577
C -1.1333 2.8903 2.6335
C -0.4102 -1.8835 -1.2419
C 0.3558 -2.7697 -0.4852
H 1.5071 4.0122 0.8094
C -0.1974 -3.4452 0.5988
H 1.1235 -1.5639 -2.6981
H 1.3953 -2.9247 -0.7460
O 1.5909 1.7578 -0.2920
H 3.0840 0.8402 -2.1487
H -0.4057 0.8222 -1.5625
H -0.0772 4.7622 2.5602
H -2.3581 -1.0128 -1.4735
H -1.8288 3.2111 3.3951
H -0.4845 -1.0654 -3.2117
H 0.8384 0.9379 -2.7968
C -1.7494 -1.6960 -0.8937
H -0.4162 0.1785 0.7329
C 0.2020 -1.0878 -2.3641
C 1.5815 0.4378 -0.8695
C -1.5297 -3.2439 0.9401
H 1.4043 -0.2815 -0.0688
H -3.3462 -2.2122 0.4412
H -1.9625 0.9205 2.4611
H 0.4127 -4.1263 1.1754
C 0.5039 0.3517 -1.9374
N 2.8622 0.1586 -1.4345
H 3.5817 0.2088 -0.7269
C -2.3070 -2.3688 0.1871
C -0.3184 1.1808 1.1224
C 0.7386 3.3507 1.1828

Structure: N[C@H](CCc1ccccc1)Oc1ccccc1

17
C5H7FO3S
H 0.2910 -0.8698 2.7974
H 0.5376 -2.0438 1.5184
H 0.4400 0.4612 -2.7812
C -0.7455 -0.3874 0.9569
H -0.4889 1.9800 -2.9690
H 0.4198 1.6732 -1.4561
F 2.7414 -0.8338 2.0206
O 1.8725 0.5727 0.5718
S -1.6251 0.4421 -1.5995
H -0.8358 0.6898 1.0948
O 0.0274 -1.5533 -1.0097
O -2.3010 1.4234 -0.7191
H -1.6927 -0.8143 1.2933
C -0.1446 1.2229 -2.2698
C 0.4211 -0.9794 1.7212
C -0.6227 -0.6746 -0.5142
C 1.7053 -0.3089 1.3443

Structure: C[S@](=O)C(=O)CCC(=O)F